## Isomers (calculated, gas phase, 298.15 K)

### C8H10F6 (±1 kJ/mol)

isomer: enthalpy above the lowest of these (kJ/mol)
FC(F)(F)[C@H]1CCC[C@H](C(F)(F)F)C1: 8
FC(F)(F)[C@H]1CCC[C@@H](C(F)(F)F)C1: 0

### C15H18N4O4 (±1.4 kJ/mol)

COc1ccc(/C=N/O)c2c(C(=O)N[C@H]3CCCCO3)[nH]nc12: 0
COc1ccc(/C=N\O)c2c(C(=O)N[C@H]3CCCCO3)[nH]nc12: 4

### C15H16S (±3 kJ/mol)

c1ccc(Cc2ccc(C3CCC3)s2)cc1: 20
Cc1ccc(-c2ccc(C3CCC3)s2)cc1: 0
c1cc(Cc2cccs2)cc(C2CCC2)c1: 23
c1csc(CCCc2ccc3c(c2)CC3)c1: 45

### C16H17NO (±1.2 kJ/mol)

N#Cc1ccc([C@H]2CC[C@H](C3CCC3)C2=O)cc1: 0
N#Cc1ccc([C@H]2CC[C@@H](C3CCC3)C2=O)cc1: 1

### C9H15N3 (±0.9 kJ/mol)

CN(C)[C@H]1C[C@@H]1Cn1cccn1: 0
CN(C)[C@H]1C[C@H]1Cn1cccn1: 2

### C6H12N2O2 (±0.8 kJ/mol)

CN(C)[C@H]1C[C@@H](N)C(=O)O1: 0
CN(C)[C@H]1C[C@H](N)C(=O)O1: 0

### C12H12O3 (±3 kJ/mol)

C#CCCC(=O)[C@H](O)Oc1ccccc1: 84
C#CC[C@H](OC(C)=O)Oc1ccccc1: 35
O=C(CCC(=O)[C@H]1CO1)c1ccccc1: 0

### C10H7N7O (±3 kJ/mol)

O=C(Nc1ccnnn1)c1ccc2nn[nH]c2c1: 27
C=C/C(=N\O)c1ncncc1C#Cn1ncnn1: 394
O=C(Nc1cccc2nnccc12)c1nn[nH]n1: 0